# Enthalpies of isomers (computed, gas phase, 298.15 K)

## C5H13N3 (±0.18 kcal/mol)

isomer	ΔH relative to the lowest isomer listed (kcal/mol)
CN(C)C/N=C/CN	0.0
CN(C)C/N=C\CN	3.9

## C4H6N2O (±0.17 kcal/mol)

isomer	ΔH relative to the lowest isomer listed (kcal/mol)
N#CCO/C=C\N	0.0
N#CCO/C=C/N	3.0

## C8H16OS (±0.5 kcal/mol)

isomer	ΔH relative to the lowest isomer listed (kcal/mol)
OCC[C@@H]1CCCCSC1	0.0
CCO[C@@H](C)[C@H]1CCSC1	1.0
OC[C@@H]1CCCCCCS1	2.5
CCO[C@@H]1CCC[C@H]1SC	4.3
CCO[C@@H]1CCCSCC1	5.0

## C5H12N2O3S (±0.2 kcal/mol)

isomer	ΔH relative to the lowest isomer listed (kcal/mol)
CN(C)N[C@@H](C(=O)O)[S@](C)=O	0.0
CN(C)N[C@@H](C(=O)O)[S@@](C)=O	1.3

## C10H14N6O3 (±0.3 kcal/mol)

isomer	ΔH relative to the lowest isomer listed (kcal/mol)
NC(=O)[C@@H]1NCC[C@H]1C(=O)Nc1cnnc(N)c1O	0.0
NC(=O)[C@@H]1NCC[C@@H]1C(=O)Nc1cnnc(N)c1O	6.1

## C8H17NO2 (±0.5 kcal/mol)

isomer	ΔH relative to the lowest isomer listed (kcal/mol)
CC(C)N(C(=O)O)C(C)(C)C	0.0
OCCN[C@@H]1CCC[C@@H](O)C1	23.5
CN(C)[C@@H]1CCC[C@H](CO)O1	31.2
CO[C@@H]1CCC[C@H](N(C)C)O1	37.0
CCOCN1CCC[C@@H]1OC	42.9